## Reaction enthalpies from bond strengths (computed, gas phase, 298.15 K, bond dissociation enthalpies in kcal/mol, ±0.5 kcal/mol)

C=CCCC(C)C1CC1 + hydrogen chloride, Cl → chlorocyclopropane, ClC1CC1 + C=CCCCC; broken C-C in C=CCCC(C)C1CC1 97.2, Cl-H in hydrogen chloride, Cl 103.0; formed C-Cl in chlorocyclopropane, ClC1CC1 91.7, C-H in C=CCCCC 98.6; ΔH 200.2 - 190.3 = 9.9 kcal/mol